## Geometry, computed (isolated molecules, Å, at the energy minimum)

45
C16H21N5O2S
H 1.7575 2.5606 -0.5126
H -1.1111 -0.4411 1.5715
O -2.1067 -4.4485 -4.1075
H 2.2335 3.6626 2.2907
H -0.7138 -1.1281 5.4625
H 4.0322 2.0775 1.4422
C 0.0499 -0.8790 4.7453
H 2.7707 -1.4088 3.4500
N -3.9957 -2.8411 -4.1257
H -4.3415 -2.3122 -4.9129
H 2.3904 4.5905 0.7921
S -2.3666 -3.0496 -4.2239
C 3.6207 2.1740 0.4409
H -1.2587 1.6990 -2.3130
H 0.4349 1.2736 -2.0954
N 1.1315 -1.6435 4.6553
C -1.4105 -0.9372 -2.7965
C 1.2799 0.0517 3.1620
C -0.5655 1.1517 -1.6724
H 3.8208 1.2496 -0.0994
N 1.8643 -1.0507 3.6871
C 2.1245 2.4616 0.5096
C -0.5877 1.7185 -0.2644
C -1.7588 -2.2778 -2.7634
C 1.3911 1.3184 1.1903
H 0.4805 -1.0720 1.2171
C -0.9374 -0.3076 -1.6452
H -1.8874 -4.0738 -1.5941
C 1.8670 3.7627 1.2697
H 0.8059 4.0108 1.3163
H -0.2421 2.7461 -0.2379
C 0.0792 0.1987 3.8378
H 4.1252 2.9913 -0.0744
H -4.4728 -3.7218 -4.0017
N 1.9582 0.8264 2.2407
H -0.6434 0.9840 3.7045
C -0.8185 -1.0437 -0.4653
O -1.9198 -2.2801 -5.3406
H -1.0658 -2.9606 0.4660
H -1.4984 -0.3860 -3.7233
C -1.1714 -2.3955 -0.4515
N 0.2180 0.8969 0.6238
H -1.6143 1.7135 0.1162
C -1.6374 -3.0232 -1.5937
C -0.3105 -0.4380 0.8234
SMILES: CC(C)/C(=N/c1ccn[nH]1)N1CCc2cc(S(N)(=O)=O)ccc2C1